**Electron affinities of radicals, calculated (isolated molecules, 298.15 K, ±2 kJ/mol)**

{"radical": "COCc1ccc([NH])s1", "anion": "COCc1ccc([NH-])s1", "electron_affinity_kj_per_mol": 159.9}
{"radical": "N#C[CH]c1ccco1", "anion": "N#C[CH-]c1ccco1", "electron_affinity_kj_per_mol": 172.6}